## Proton affinities, calculated (isolated molecules, 298.15 K, machine-learned potential, ±2 kJ/mol)

### COC1CCCCC1N(C)C

ion formed: atom | proton affinity (kJ/mol)
COC1CCCCC1[NH+](C)C: N | 1009

### COC1CCCCC1NC(C)=O

COC1CCCCC1NC(C)=[OH+]: O | 949

### COC1CCCCC1O

C[OH+]C1CCCCC1O: O | 858
COC1CCCCC1[OH2+]: O | 843